Effects of one substituent, computed (isolated molecules, 298.15 K, ±0.02 eV):

Deprotonation enthalpy

substituent,molecule,product,deprotonation enthalpy (eV)
nitro,NC(=O)CNC[N+](=O)[O-],NC(=O)CN[CH-][N+](=O)[O-],14.746
formyl,NC(=O)CNCC=O,NC(=O)CN[CH-]C=O,14.899
acetyl,CC(=O)CNCC(N)=O,CC(=O)[CH-]NCC(N)=O,15.030
carbamoyl,NC(=O)CNCC(N)=O,NC(=O)[CH-]NCC(N)=O,15.454
carboxy,NC(=O)CNCC(=O)O,NC(=O)CN[CH-]C(=O)O,15.575
methylsulfonyl,CS(=O)(=O)CNCC(N)=O,CS(=O)(=O)[CH-]NCC(N)=O,15.704
methoxycarbonyl,COC(=O)CNCC(N)=O,COC(=O)[CH-]NCC(N)=O,15.714
cyano,N#CCNCC(N)=O,N#C[CH-]NCC(N)=O,15.730

Hydration of the carbonyl group with O

substituent,molecule,product,reaction enthalpy (eV)
hydroxy,CC#CCC(=O)C(O)O,CC#CCC(O)(O)C(O)O,-0.457
nitro,CC#CCC(=O)C(O)[N+](=O)[O-],CC#CCC(O)(O)C(O)[N+](=O)[O-],-0.455
fluoro,CC#CCC(=O)C(O)F,CC#CCC(O)(O)C(O)F,-0.452
ethynyl,C#CC(O)C(=O)CC#CC,C#CC(O)C(O)(O)CC#CC,-0.364
H,CC#CCC(=O)CO,CC#CCC(O)(O)CO,-0.328
phenyl,CC#CCC(=O)C(O)c1ccccc1,CC#CCC(O)(O)C(O)c1ccccc1,-0.309
4-methylphenyl,CC#CCC(=O)C(O)c1ccc(C)cc1,CC#CCC(O)(O)C(O)c1ccc(C)cc1,-0.306

Proton affinity

substituent,molecule,product,proton affinity (eV)
cyano,N#Cc1ncccc1C(N)=O,N#Cc1[nH+]cccc1C(N)=O,8.909
trifluoromethyl,NC(=O)c1cccnc1C(F)(F)F,NC(=O)c1ccc[nH+]c1C(F)(F)F,9.137
chloro,NC(=O)c1cccnc1Cl,NC(=O)c1ccc[nH+]c1Cl,9.218
bromo,NC(=O)c1cccnc1Br,NC(=O)c1ccc[nH+]c1Br,9.286
methoxy,COc1ncccc1C(N)=O,COc1[nH+]cccc1C(N)=O,9.301
methylsulfonyl,CS(=O)(=O)c1ncccc1C(N)=O,CS(=O)(=O)c1[nH+]cccc1C(N)=O,9.325
carboxy,NC(=O)c1cccnc1C(=O)O,NC(=O)c1ccc[nH+]c1C(=O)O,9.325
ethynyl,C#Cc1ncccc1C(N)=O,C#Cc1[nH+]cccc1C(N)=O,9.489
H,NC(=O)c1cccnc1,NC(=O)c1ccc[nH+]c1,9.529
carbamoyl,NC(=O)c1cccnc1C(N)=O,NC(=O)c1ccc[nH+]c1C(N)=O,9.615
methylthio,CSc1ncccc1C(N)=O,CSc1[nH+]cccc1C(N)=O,9.623
vinyl,C=Cc1ncccc1C(N)=O,C=Cc1[nH+]cccc1C(N)=O,9.706
phenyl,NC(=O)c1cccnc1-c1ccccc1,NC(=O)c1ccc[nH+]c1-c1ccccc1,9.785
ethyl,CCc1ncccc1C(N)=O,CCc1[nH+]cccc1C(N)=O,9.807
hydroxymethyl,NC(=O)c1cccnc1CO,NC(=O)c1ccc[nH+]c1CO,9.832
isopropyl,CC(C)c1ncccc1C(N)=O,CC(C)c1[nH+]cccc1C(N)=O,9.844
dimethylamino,CN(C)c1ncccc1C(N)=O,CN(C)c1[nH+]cccc1C(N)=O,9.889
tert-butyl,CC(C)(C)c1ncccc1C(N)=O,CC(C)(C)c1[nH+]cccc1C(N)=O,9.901
benzyl,NC(=O)c1cccnc1Cc1ccccc1,NC(=O)c1ccc[nH+]c1Cc1ccccc1,9.942
aminomethyl,NCc1ncccc1C(N)=O,NCc1[nH+]cccc1C(N)=O,9.975